Calculated reaction thermochemistry (isolated molecules, 298.15 K, ±0.5 to 1.1 kcal/mol)

{"reaction": "O=C(NCS)c1cccc(S)c1 + methane, C = Cc1cccc(S)c1 + O=CNCS", "type": "exchange of groups with methane", "delta_h_kcal_per_mol": 8.9}
{"reaction": "O=C(NCS)c1cccc(S)c1 + chlorine, ClCl = O=C(NCS)c1cccc(S)c1Cl + hydrogen chloride, Cl", "type": "chlorination of the aromatic ring", "delta_h_kcal_per_mol": -25.6}
{"reaction": "O=C(NCS)c1cccc(S)c1 + nitric acid, O[N+](=O)[O-] = O=C(NCS)c1cc(S)cc([N+](=O)[O-])c1 + water, O", "type": "nitration of the aromatic ring with nitric acid", "delta_h_kcal_per_mol": -29.0}
{"reaction": "O=C(NCS)c1cccc(S)c1 + chlorine, ClCl = O=C(NCS)c1ccc(Cl)c(S)c1 + hydrogen chloride, Cl", "type": "chlorination of the aromatic ring", "delta_h_kcal_per_mol": -28.3}
{"reaction": "O=[N+]([O-])c1ncc(S)cn1 + 3 hydrogen, [H][H] = Nc1ncc(S)cn1 + 2 water, O", "type": "reduction of the nitro group with hydrogen", "delta_h_kcal_per_mol": -127.2}
{"reaction": "O=[N+]([O-])c1ncc(S)cn1 + chlorine, ClCl = O=[N+]([O-])c1ncc(S)c(Cl)n1 + hydrogen chloride, Cl", "type": "chlorination of the aromatic ring", "delta_h_kcal_per_mol": -30.1}
{"reaction": "O=[N+]([O-])c1ncc(S)cn1 + nitric acid, O[N+](=O)[O-] = O=[N+]([O-])c1ncc(S)c([N+](=O)[O-])n1 + water, O", "type": "nitration of the aromatic ring with nitric acid", "delta_h_kcal_per_mol": -22.4}
{"reaction": "ClC12CCCC1CCN2 = C1=C2NCCC2CC1 + hydrogen chloride, Cl", "type": "loss of hydrogen chloride", "delta_h_kcal_per_mol": 20.9}
{"reaction": "ClC12CCCC1CCN2 + chlorine, ClCl = ClC1CNC2(Cl)CCCC12 + hydrogen chloride, Cl", "type": "chlorination of a saturated carbon", "delta_h_kcal_per_mol": -29.9}
{"reaction": "ClC12CCCC1CCN2 + chlorine, ClCl = ClC1CCC2CCNC12Cl + hydrogen chloride, Cl", "type": "chlorination of a saturated carbon", "delta_h_kcal_per_mol": -29.8}
{"reaction": "ClC12CCCC1CCN2 = C1CC2=C(C1)NCC2 + hydrogen chloride, Cl", "type": "loss of hydrogen chloride", "delta_h_kcal_per_mol": 21.9}
{"reaction": "CC(=O)C1CC(C2CC2)CO1 + hydroxylamine, NO = CC(=NO)C1CC(C2CC2)CO1 + water, O", "type": "oxime formation", "delta_h_kcal_per_mol": -11.3}
{"reaction": "CC(=O)C1CC(C2CC2)CO1 + hydrogen, [H][H] = CC(=O)C1CC(C(C)C)CO1", "type": "opening of the three-membered ring with hydrogen", "delta_h_kcal_per_mol": -37.7}
{"reaction": "CC(=O)C1CC(C2CC2)CO1 + chlorine, ClCl = CC(=O)C1CC(Cl)(C2CC2)CO1 + hydrogen chloride, Cl", "type": "chlorination of a saturated carbon", "delta_h_kcal_per_mol": -32.0}
{"reaction": "CC(=O)C1CC(C2CC2)CO1 + methylamine, CN = CN=C(C)C1CC(C2CC2)CO1 + water, O", "type": "imine formation with methylamine", "delta_h_kcal_per_mol": -0.8}
{"reaction": "CC(=O)CC1CCC=C1c1ccc(Cl)cc1 + water, O = CC(=O)CC1CCC(O)C1c1ccc(Cl)cc1", "type": "addition of water to the C=C bond", "delta_h_kcal_per_mol": -6.2}
{"reaction": "CC(=O)CC1CCC=C1c1ccc(Cl)cc1 + hydroxylamine, NO = CC(CC1CCC=C1c1ccc(Cl)cc1)=NO + water, O", "type": "oxime formation", "delta_h_kcal_per_mol": -10.8}
{"reaction": "CC(=O)CC1CCC=C1c1ccc(Cl)cc1 + hydrogen, [H][H] = CC(O)CC1CCC=C1c1ccc(Cl)cc1", "type": "hydrogenation of the C=O bond", "delta_h_kcal_per_mol": -13.2}
{"reaction": "CC(=O)CC1CCC=C1c1ccc(Cl)cc1 + hydrogen, [H][H] = CC(=O)CC1CCCC1c1ccc(Cl)cc1", "type": "hydrogenation of the C=C bond", "delta_h_kcal_per_mol": -23.8}
{"reaction": "CC(=O)Oc1nc(C2CC2)co1 + chlorine, ClCl = CC(=O)Oc1nc(C2CC2)c(Cl)o1 + hydrogen chloride, Cl", "type": "chlorination of the aromatic ring", "delta_h_kcal_per_mol": -25.6}
{"reaction": "CC(=O)Oc1nc(C2CC2)co1 + methane, C = ethane, CC + O=COc1nc(C2CC2)co1", "type": "exchange of groups with methane", "delta_h_kcal_per_mol": 12.0}
{"reaction": "CC(=O)Oc1nc(C2CC2)co1 + nitric acid, O[N+](=O)[O-] = CC(=O)Oc1nc(C2CC2)c([N+](=O)[O-])o1 + water, O", "type": "nitration of the aromatic ring with nitric acid", "delta_h_kcal_per_mol": -24.6}
{"reaction": "CC(=O)Oc1nc(C2CC2)co1 + hydrogen, [H][H] = CC(=O)Oc1nc(C(C)C)co1", "type": "opening of the three-membered ring with hydrogen", "delta_h_kcal_per_mol": -36.9}
{"reaction": "COC(=O)c1cc2cccc(O)c2[nH]1 + methane, C = methyl formate, COC=O + Cc1cc2cccc(O)c2[nH]1", "type": "exchange of groups with methane", "delta_h_kcal_per_mol": 10.3}
{"reaction": "COC(=O)c1cc2cccc(O)c2[nH]1 + nitric acid, O[N+](=O)[O-] = COC(=O)c1[nH]c2c(O)cccc2c1[N+](=O)[O-] + water, O", "type": "nitration of the aromatic ring with nitric acid", "delta_h_kcal_per_mol": -23.4}
{"reaction": "COC(=O)c1cc2cccc(O)c2[nH]1 + chlorine, ClCl = COC(=O)c1cc2cc(Cl)cc(O)c2[nH]1 + hydrogen chloride, Cl", "type": "chlorination of the aromatic ring", "delta_h_kcal_per_mol": -29.0}
{"reaction": "COC(=O)c1cc2cccc(O)c2[nH]1 + nitric acid, O[N+](=O)[O-] = COC(=O)c1cc2ccc([N+](=O)[O-])c(O)c2[nH]1 + water, O", "type": "nitration of the aromatic ring with nitric acid", "delta_h_kcal_per_mol": -35.7}
{"reaction": "CC(=O)Nc1cnc(C=O)cn1 + hydroxylamine, NO = CC(=O)Nc1cnc(C=NO)cn1 + water, O", "type": "oxime formation", "delta_h_kcal_per_mol": -13.4}
{"reaction": "CC(=O)Nc1cnc(C=O)cn1 + nitric acid, O[N+](=O)[O-] = CC(=O)Nc1ncc(C=O)nc1[N+](=O)[O-] + water, O", "type": "nitration of the aromatic ring with nitric acid", "delta_h_kcal_per_mol": -21.4}
{"reaction": "CC(=O)Nc1cnc(C=O)cn1 + water, O = acetic acid, CC(=O)O + Nc1cnc(C=O)cn1", "type": "hydrolysis of the C(=O)-N bond", "delta_h_kcal_per_mol": -0.4}
{"reaction": "CC(=O)Nc1cnc(C=O)cn1 + methanol, CO = COC(O)c1cnc(NC(C)=O)cn1", "type": "addition of methanol to the carbonyl group", "delta_h_kcal_per_mol": -10.7}
{"reaction": "O=C(CCc1ccccc1)Nc1cccc(F)c1 + chlorine, ClCl = O=C(Nc1cccc(F)c1)C(Cl)Cc1ccccc1 + hydrogen chloride, Cl", "type": "chlorination of a saturated carbon", "delta_h_kcal_per_mol": -29.6}
{"reaction": "O=C(CCc1ccccc1)Nc1cccc(F)c1 + nitric acid, O[N+](=O)[O-] = O=C(CCc1ccccc1)Nc1cc(F)cc([N+](=O)[O-])c1 + water, O", "type": "nitration of the aromatic ring with nitric acid", "delta_h_kcal_per_mol": -30.1}
{"reaction": "O=C(CCc1ccccc1)Nc1cccc(F)c1 + methane, C = CC(=O)Nc1cccc(F)c1 + ethylbenzene, CCc1ccccc1", "type": "exchange of groups with methane", "delta_h_kcal_per_mol": 4.7}
{"reaction": "O=C(CCc1ccccc1)Nc1cccc(F)c1 + methane, C = CCC(=O)Nc1cccc(F)c1 + toluene, Cc1ccccc1", "type": "exchange of groups with methane", "delta_h_kcal_per_mol": 4.5}
{"reaction": "C#CCNC(N)=O + chlorine, ClCl = C#CC(Cl)NC(N)=O + hydrogen chloride, Cl", "type": "chlorination of a saturated carbon", "delta_h_kcal_per_mol": -28.4}
{"reaction": "C#CCNC(N)=O + methane, C = propyne, C#CC + CNC(N)=O", "type": "exchange of groups with methane", "delta_h_kcal_per_mol": 1.1}
{"reaction": "C#CCNC(N)=O + hydrogen, [H][H] = C=CCNC(N)=O", "type": "hydrogenation of the C#C bond to C=C", "delta_h_kcal_per_mol": -42.4}
{"reaction": "C#CCNC(N)=O + water, O = aminomethylacetylene, C#CCN + NC(=O)O", "type": "hydrolysis of the C(=O)-N bond", "delta_h_kcal_per_mol": 2.2}
{"reaction": "CS(=O)(=O)NCBr + hydrogen chloride, Cl = CS(=O)(=O)NCCl + hydrogen bromide, Br", "type": "exchange of bromine for chlorine", "delta_h_kcal_per_mol": 1.9}
{"reaction": "CS(=O)(=O)NCBr + chlorine, ClCl = CS(=O)(=O)NC(Cl)Br + hydrogen chloride, Cl", "type": "chlorination of a saturated carbon", "delta_h_kcal_per_mol": -23.9}
{"reaction": "CS(=O)(=O)NCBr + ammonia, N = CS(=O)(=O)NCN + hydrogen bromide, Br", "type": "exchange of bromine for amino", "delta_h_kcal_per_mol": 1.6}
{"reaction": "CS(=O)(=O)NCBr + chlorine, ClCl = O=S(=O)(CCl)NCBr + hydrogen chloride, Cl", "type": "chlorination of a saturated carbon", "delta_h_kcal_per_mol": -23.2}
{"reaction": "COC(=O)c1nc(OC2CC(F)(C(F)(F)F)C2)nnc1S + hydrogen, [H][H] = COC(=O)c1nc(OCCC(C)(F)C(F)(F)F)nnc1S", "type": "opening of the four-membered ring with hydrogen", "delta_h_kcal_per_mol": -30.3}
{"reaction": "COC(=O)c1nc(OC2CC(F)(C(F)(F)F)C2)nnc1S + chlorine, ClCl = COC(=O)c1nc(OC2(Cl)CC(F)(C(F)(F)F)C2)nnc1S + hydrogen chloride, Cl", "type": "chlorination of a saturated carbon", "delta_h_kcal_per_mol": -26.6}
{"reaction": "COC(=O)c1nc(OC2CC(F)(C(F)(F)F)C2)nnc1S + hydrogen, [H][H] = COC(=O)c1nc(OC(C)CC(F)C(F)(F)F)nnc1S", "type": "opening of the four-membered ring with hydrogen", "delta_h_kcal_per_mol": -29.2}
{"reaction": "COC(=O)c1nc(OC2CC(F)(C(F)(F)F)C2)nnc1S + methane, C = methyl formate, COC=O + Cc1nc(OC2CC(F)(C(F)(F)F)C2)nnc1S", "type": "exchange of groups with methane", "delta_h_kcal_per_mol": -0.4}